Computed conformers (isolated molecules, atoms numbered as in the SMILES, hydrogens last, machine-learned potential, ±0.4 kJ/mol)

CSC1C=CC=C1:

conformer,shape,ΔE (kJ/mol)
1,C1-S2-C3-C4 -59°,0.0
2,C1-S2-C3-C4 176°,6.1

CCCC(=O)CC(C)=O:

conformer,shape,ΔE (kJ/mol)
1,C1-C2-C3-C4 -71°; C2-C3-C4-O5 -12°; C3-C4-C6-C7 -88°; C4-C6-C7-C8 -86°,0.0
2,C1-C2-C3-C4 -179°; C2-C3-C4-O5 -6°; C3-C4-C6-C7 -89°; C4-C6-C7-C8 -87°,0.5
3,C1-C2-C3-C4 63°; C2-C3-C4-O5 -114°; C3-C4-C6-C7 -104°; C4-C6-C7-C8 -75°,2.9
4,C1-C2-C3-C4 -71°; C2-C3-C4-O5 -14°; C3-C4-C6-C7 154°; C4-C6-C7-C8 77°,4.5
5,C1-C2-C3-C4 -71°; C2-C3-C4-O5 -16°; C3-C4-C6-C7 -82°; C4-C6-C7-C8 -164°,4.6

C[C@H]1C[C@H](F)SC[C@]1(CSc1cnccn1)OC(F)(F)F:

conformer,shape,ΔE (kJ/mol)
1,C7-C8-C9-S10 -162°; C8-C9-S10-C11 -115°; C9-S10-C11-C12 -177°; C7-C8-O17-C18 -40°; C8-O17-C18-F19 75°; C1 on C2 equatorial; F5 on C4 axial; C9 on C8 axial; O17 on C8 equatorial,0.0
2,C7-C8-C9-S10 -42°; C8-C9-S10-C11 -71°; C9-S10-C11-C12 -59°; C7-C8-O17-C18 -39°; C8-O17-C18-F19 -170°; C1 on C2 equatorial; F5 on C4 axial; C9 on C8 axial; O17 on C8 equatorial,3.9
3,C7-C8-C9-S10 178°; C8-C9-S10-C11 144°; C9-S10-C11-C12 -178°; C7-C8-O17-C18 74°; C8-O17-C18-F19 -48°; C1 on C2 equatorial; F5 on C4 axial; C9 on C8 axial; O17 on C8 equatorial,8.1
4,C7-C8-C9-S10 77°; C8-C9-S10-C11 130°; C9-S10-C11-C12 -180°; C7-C8-O17-C18 -32°; C8-O17-C18-F19 -169°; C1 on C2 equatorial; F5 on C4 axial; C9 on C8 axial; O17 on C8 equatorial,9.2
5,C7-C8-C9-S10 -55°; C8-C9-S10-C11 104°; C9-S10-C11-C12 178°; C7-C8-O17-C18 -173°; C8-O17-C18-F19 -174°,16.4